## Conformers (calculated, isolated molecules, atoms numbered as in the SMILES, hydrogens last, from a machine-learned potential, ±0.4 kJ/mol)

### CN(C)[C@H](CB(O)O)C(=O)O

| conformer | shape | ΔE (kJ/mol) |
| --- | --- | --- |
| 1 | C1-N2-C4-C5 -64°; N2-C4-C5-B6 -45°; C4-C5-B6-O7 21°; C5-B6-O7-H21 -6°; C5-B6-O8-H22 -177°; hydrogen bond O7-H···N2 1.93 Å | 0.0 |
| 2 | C1-N2-C4-C5 -157°; N2-C4-C5-B6 -67°; C4-C5-B6-O7 109°; C5-B6-O7-H21 179°; C5-B6-O8-H22 1°; hydrogen bond O11-H···N2 1.87 Å | 8.1 |
| 3 | C1-N2-C4-C5 56°; N2-C4-C5-B6 160°; C4-C5-B6-O7 -115°; C5-B6-O7-H21 -180°; C5-B6-O8-H22 -2°; hydrogen bond O8-H···O10 1.89 Å | 9.4 |
| 4 | C1-N2-C4-C5 74°; N2-C4-C5-B6 171°; C4-C5-B6-O7 -111°; C5-B6-O7-H21 -1°; C5-B6-O8-H22 0°; hydrogen bond O8-H···O10 2.00 Å | 18.7 |
| 5 | C1-N2-C4-C5 65°; N2-C4-C5-B6 48°; C4-C5-B6-O7 -116°; C5-B6-O7-H21 179°; C5-B6-O8-H22 -177° | 24.1 |

### COCC=C=CC1CC1

| conformer | shape | ΔE (kJ/mol) |
| --- | --- | --- |
| 1 | C1-O2-C3-C4 -71°; O2-C3-C4-C5 122°; C5-C6-C7-C8 12° | 0.0 |
| 2 | C1-O2-C3-C4 -178°; O2-C3-C4-C5 -122°; C5-C6-C7-C8 -145° | 1.5 |
| 3 | C1-O2-C3-C4 177°; O2-C3-C4-C5 119°; C5-C6-C7-C8 80° | 1.7 |
| 4 | C1-O2-C3-C4 77°; O2-C3-C4-C5 4°; C5-C6-C7-C8 -149° | 4.2 |

### NCCC(=O)/C=C(/O)Br

| conformer | shape | ΔE (kJ/mol) |
| --- | --- | --- |
| 1 | H10-N1-C2-C3 -171°; N1-C2-C3-C4 -67°; C2-C3-C4-O5 -2°; C3-C4-C6-C7 -179°; C6-C7-O8-H17 -180° | 0.0 |
| 2 | H10-N1-C2-C3 -58°; N1-C2-C3-C4 -65°; C2-C3-C4-O5 -4°; C3-C4-C6-C7 -178°; C6-C7-O8-H17 -179° | 3.2 |
| 3 | H10-N1-C2-C3 175°; N1-C2-C3-C4 -176°; C2-C3-C4-O5 2°; C3-C4-C6-C7 -179°; C6-C7-O8-H17 -180° | 7.2 |
| 4 | H10-N1-C2-C3 57°; N1-C2-C3-C4 -63°; C2-C3-C4-O5 94°; C3-C4-C6-C7 176°; C6-C7-O8-H17 180° | 7.3 |
| 5 | H10-N1-C2-C3 -58°; N1-C2-C3-C4 -179°; C2-C3-C4-O5 2°; C3-C4-C6-C7 -179°; C6-C7-O8-H17 -180° | 9.5 |

### NCCC(=O)/C=C(\O)Br

| conformer | shape | ΔE (kJ/mol) |
| --- | --- | --- |
| 1 | H10-N1-C2-C3 168°; N1-C2-C3-C4 67°; C2-C3-C4-O5 5°; C3-C4-C6-C7 -179°; C6-C7-O8-H17 0°; hydrogen bond O8-H···O5 1.59 Å | 0.0 |
| 2 | H10-N1-C2-C3 62°; N1-C2-C3-C4 -65°; C2-C3-C4-O5 -8°; C3-C4-C6-C7 179°; C6-C7-O8-H17 0°; hydrogen bond O8-H···O5 1.59 Å | 3.3 |
| 3 | H10-N1-C2-C3 -172°; N1-C2-C3-C4 -66°; C2-C3-C4-O5 -71°; C3-C4-C6-C7 -179°; C6-C7-O8-H17 0°; hydrogen bond O8-H···O5 1.55 Å | 5.5 |
| 4 | H10-N1-C2-C3 69°; N1-C2-C3-C4 176°; C2-C3-C4-O5 -4°; C3-C4-C6-C7 179°; C6-C7-O8-H17 0°; hydrogen bond O8-H···O5 1.59 Å | 6.3 |

### CO/C=C\[C@H]1C[C@H]1CC(=O)O

| conformer | shape | ΔE (kJ/mol) |
| --- | --- | --- |
| 1 | C1-O2-C3-C4 173°; C3-C4-C5-C6 -133°; C6-C7-C8-C9 172°; C7-C8-C9-O10 26°; C8-C9-O11-H23 -175° | 0.0 |
| 2 | C1-O2-C3-C4 169°; C3-C4-C5-C6 -2°; C6-C7-C8-C9 148°; C7-C8-C9-O10 7°; C8-C9-O11-H23 -179° | 0.4 |
| 3 | C1-O2-C3-C4 165°; C3-C4-C5-C6 -164°; C6-C7-C8-C9 166°; C7-C8-C9-O10 143°; C8-C9-O11-H23 -1° | 1.6 |
| 4 | C1-O2-C3-C4 171°; C3-C4-C5-C6 -140°; C6-C7-C8-C9 -88°; C7-C8-C9-O10 -6°; C8-C9-O11-H23 179° | 3.8 |
| 5 | C1-O2-C3-C4 -176°; C3-C4-C5-C6 -147°; C6-C7-C8-C9 -90°; C7-C8-C9-O10 -11°; C8-C9-O11-H23 178° | 3.9 |

### C[C@H](C[SiH3])OC(=O)C[S@](C)=O

| conformer | shape | ΔE (kJ/mol) |
| --- | --- | --- |
| 1 | C1-C2-C3-Si4 70°; C1-C2-O5-C6 -158°; C2-O5-C6-O7 7°; O5-C6-C8-S9 100°; C6-C8-S9-C10 73° | 0.0 |
| 2 | C1-C2-C3-Si4 -55°; C1-C2-O5-C6 -155°; C2-O5-C6-O7 10°; O5-C6-C8-S9 99°; C6-C8-S9-C10 74° | 0.5 |
| 3 | C1-C2-C3-Si4 66°; C1-C2-O5-C6 -87°; C2-O5-C6-O7 6°; O5-C6-C8-S9 95°; C6-C8-S9-C10 70° | 2.0 |
| 4 | C1-C2-C3-Si4 -172°; C1-C2-O5-C6 -80°; C2-O5-C6-O7 -1°; O5-C6-C8-S9 -98°; C6-C8-S9-C10 -77° | 3.3 |
| 5 | C1-C2-C3-Si4 65°; C1-C2-O5-C6 -80°; C2-O5-C6-O7 -2°; O5-C6-C8-S9 -95°; C6-C8-S9-C10 -76° | 3.9 |